# Bond dissociation enthalpy by substituent (computed, isolated molecules, 298.15 K, from a machine-learned potential, ±2 kJ/mol)

substituent  molecule                     product                           bond dissociation enthalpy (kJ/mol)
acetamido    CC(=O)NCC(OC(C)=O)C(C)(C)C   CC(=O)NCC([O])C(C)(C)C + C[C]=O   417
formyl       CC(=O)OC(CC=O)C(C)(C)C       C[C]=O + CC(C)(C)C([O])CC=O       418
acetyl       CC(=O)CC(OC(C)=O)C(C)(C)C    CC(=O)CC([O])C(C)(C)C + C[C]=O    418
tert-butyl   CC(=O)OC(CC(C)(C)C)C(C)(C)C  C[C]=O + CC(C)(C)CC([O])C(C)(C)C  420
H            CC(=O)OC(C)C(C)(C)C          C[C]=O + CC([O])C(C)(C)C          421
cyclobutyl   CC(=O)OC(CC1CCC1)C(C)(C)C    C[C]=O + CC(C)(C)C([O])CC1CCC1    421